Bonds broken and formed, computed (isolated molecules, 298.15 K, bond dissociation enthalpies in kJ/mol, from a machine-learned potential, ±2 kJ/mol):

C=CC(O)C=CC(C)=O + hydrogen bromide, Br -> CC(=O)C=CBr + allyl alcohol, C=CCO: ΔH 43 kJ/mol
  broken: C-C in C=CC(O)C=CC(C)=O 342, Br-H in hydrogen bromide, Br 365
  formed: C-Br in CC(=O)C=CBr 331, C-H in allyl alcohol, C=CCO 333